Computed isomers (isolated molecules, 298.15 K):

C8H9NO (±0.5 kcal/mol)

{"isomer": "CC#C/C=C\\[C@H](O)CC#N", "enthalpy_above_the_lowest_of_these_kcal_per_mol": 9.3}
{"isomer": "C#Cc1coc(C(C)C)n1", "enthalpy_above_the_lowest_of_these_kcal_per_mol": 0.0}

C9H17NS (±0.2 kcal/mol)

{"isomer": "C1CN[C@H]2CCSCC[C@H]2C1", "enthalpy_above_the_lowest_of_these_kcal_per_mol": 2.2}
{"isomer": "C1CN[C@H]2CCSCC[C@@H]2C1", "enthalpy_above_the_lowest_of_these_kcal_per_mol": 0.0}

C3H8N2O3 (±0.4 kcal/mol)

{"isomer": "CONC(=O)NCO", "enthalpy_above_the_lowest_of_these_kcal_per_mol": 35.3}
{"isomer": "NCOC(=O)[C@H](N)O", "enthalpy_above_the_lowest_of_these_kcal_per_mol": 0.0}
{"isomer": "NC(N)C(=O)OCO", "enthalpy_above_the_lowest_of_these_kcal_per_mol": 1.0}

C10H16O3S (±0.2 kcal/mol)

{"isomer": "C=C[C@H](OC/C=C/S(C)(=O)=O)C1CC1", "enthalpy_above_the_lowest_of_these_kcal_per_mol": 0.0}
{"isomer": "C=C[C@H](OC/C=C\\S(C)(=O)=O)C1CC1", "enthalpy_above_the_lowest_of_these_kcal_per_mol": 3.1}

C11H11F2N5OS (±0.9 kcal/mol)

{"isomer": "O=C(NCN(CC(F)F)c1nnns1)c1ccccc1", "enthalpy_above_the_lowest_of_these_kcal_per_mol": 2.6}
{"isomer": "CN(CC(F)(F)NC(=O)c1ccccc1)c1nnns1", "enthalpy_above_the_lowest_of_these_kcal_per_mol": 0.0}

C10H17NO (±0.2 kcal/mol)

{"isomer": "O[C@H]([C@H]1CN1)[C@]12CCCC[C@@H]1C2", "enthalpy_above_the_lowest_of_these_kcal_per_mol": 32.7}
{"isomer": "O[C@H]([C@H]1CN1)[C@@]12CCCC[C@H]1C2", "enthalpy_above_the_lowest_of_these_kcal_per_mol": 32.2}
{"isomer": "O[C@H]([C@@H]1CN1)[C@]12CCCC[C@@H]1C2", "enthalpy_above_the_lowest_of_these_kcal_per_mol": 33.3}
{"isomer": "O[C@H]([C@@H]1CN1)[C@]12CCCC[C@H]1C2", "enthalpy_above_the_lowest_of_these_kcal_per_mol": 0.0}